## Reaction enthalpies from bond strengths (calculated, gas phase, 298.15 K, bond dissociation enthalpies in kJ/mol, ±2 kJ/mol)

CC(C)CC(=O)N(C)CCl + chlorine (ClCl) -> chloromethane (CCl) + CC(Cl)CC(=O)N(C)CCl; broken C-C in CC(C)CC(=O)N(C)CCl 371, Cl-Cl in chlorine (ClCl) 242; formed C-Cl in chloromethane (CCl) 350, C-Cl in CC(Cl)CC(=O)N(C)CCl 356; ΔH 613 - 706 = -93 kJ/mol